**Calculated conformers (isolated molecules, atoms numbered as in the SMILES, hydrogens last, machine-learned potential, ±0.4 kJ/mol)**

CC(C)(C)[C@@H](CO)[C@H]1C[C@@H](NN)CO1:

conformer	shape	relative energy (kJ/mol)
1	C1-C2-C5-C6 -171°; C2-C5-C6-O7 84°; C5-C6-O7-H27 3°; C2-C5-C8-C9 175°; C9-C10-N11-N12 172°; hydrogen bond O7-H···O14 1.86 Å; hydrogen bond N11-H···O7 2.20 Å	0.0
2	C1-C2-C5-C6 42°; C2-C5-C6-O7 56°; C5-C6-O7-H27 54°; C2-C5-C8-C9 152°; C9-C10-N11-N12 -70°; hydrogen bond O7-H···O14 1.95 Å	7.3
3	C1-C2-C5-C6 41°; C2-C5-C6-O7 56°; C5-C6-O7-H27 54°; C2-C5-C8-C9 152°; C9-C10-N11-N12 178°; hydrogen bond O7-H···O14 1.95 Å	7.5
4	C1-C2-C5-C6 -49°; C2-C5-C6-O7 -154°; C5-C6-O7-H27 -60°; C2-C5-C8-C9 86°; C9-C10-N11-N12 -72°; hydrogen bond O7-H···O14 1.97 Å	7.9
5	C1-C2-C5-C6 159°; C2-C5-C6-O7 55°; C5-C6-O7-H27 55°; C2-C5-C8-C9 152°; C9-C10-N11-N12 177°; hydrogen bond O7-H···O14 1.97 Å	8.8

CC(C)(C)[C@@H](CO)c1ccccc1Cl:

conformer	shape	relative energy (kJ/mol)
1	C1-C2-C5-C6 61°; C2-C5-C6-O7 -176°; C5-C6-O7-H27 55°; C2-C5-C8-C9 -78°	0.0
2	C1-C2-C5-C6 -59°; C2-C5-C6-O7 -70°; C5-C6-O7-H27 -61°; C2-C5-C8-C9 -79°	3.6
3	C1-C2-C5-C6 -72°; C2-C5-C6-O7 175°; C5-C6-O7-H27 -77°; C2-C5-C8-C9 93°	6.2
4	C1-C2-C5-C6 50°; C2-C5-C6-O7 -89°; C5-C6-O7-H27 179°; C2-C5-C8-C9 93°	10.5

CC(C)(C)[C@@H](COC(F)F)c1cnsn1:

conformer	shape	relative energy (kJ/mol)
1	C1-C2-C5-C6 -171°; C2-C5-C6-O7 -168°; C5-C6-O7-C8 -179°; C6-O7-C8-F9 -60°; C2-C5-C11-C12 105°	0.0
2	C1-C2-C5-C6 71°; C2-C5-C6-O7 -170°; C5-C6-O7-C8 104°; C6-O7-C8-F9 62°; C2-C5-C11-C12 104°	1.8
3	C1-C2-C5-C6 71°; C2-C5-C6-O7 -168°; C5-C6-O7-C8 -159°; C6-O7-C8-F9 -67°; C2-C5-C11-C12 100°	4.2
4	C1-C2-C5-C6 -78°; C2-C5-C6-O7 62°; C5-C6-O7-C8 -174°; C6-O7-C8-F9 -57°; C2-C5-C11-C12 -81°	5.4
5	C1-C2-C5-C6 -69°; C2-C5-C6-O7 -85°; C5-C6-O7-C8 169°; C6-O7-C8-F9 -63°; C2-C5-C11-C12 -84°	9.8

CC(C)(C)[C@@H](Cc1cnsn1)[C@H]1CCOCO1:

conformer	shape	relative energy (kJ/mol)
1	C1-C2-C5-C6 -169°; C2-C5-C6-C7 -146°; C5-C6-C7-C8 -143°; C2-C5-C12-C13 174°; C5 on C12 equatorial	0.0
2	C1-C2-C5-C6 165°; C2-C5-C6-C7 -87°; C5-C6-C7-C8 142°; C2-C5-C12-C13 153°; C5 on C12 equatorial	0.2
3	C1-C2-C5-C6 -171°; C2-C5-C6-C7 -138°; C5-C6-C7-C8 57°; C2-C5-C12-C13 175°; C5 on C12 equatorial	3.9
4	C1-C2-C5-C6 -74°; C2-C5-C6-C7 -86°; C5-C6-C7-C8 -52°; C2-C5-C12-C13 151°; C5 on C12 equatorial	4.1
5	C1-C2-C5-C6 -46°; C2-C5-C6-C7 -162°; C5-C6-C7-C8 72°; C2-C5-C12-C13 -54°; C5 on C12 equatorial	10.5